**Geometry and vibrations (computed, gas phase, Å, at the energy minimum)**

C=C(/C=C\c1ccncc1)c1ccccc1, C15H13N:

Harmonic vibrations (cm^-1): 28, 39, 72, 83, 105, 181, 214, 226, 284, 373, 387, 398, 413, 463, 495, 516, 555, 622, 638, 675, 686, 713, 734, 742, 761, 786, 796, 814, 861, 868, 887, 918, 938, 962, 981, 990, 994, 1002, 1006, 1007, 1018, 1048, 1090, 1100, 1105, 1133, 1173, 1199, 1209, 1232, 1242, 1282, 1311, 1348, 1358, 1362, 1420, 1440, 1459, 1481, 1528, 1533, 1594, 1620, 1634, 1648, 1652, 1678, 3143, 3148, 3163, 3168, 3173, 3177, 3182, 3189, 3191, 3198, 3204, 3209, 3243
Zero-point energy: 619 kJ/mol
Entropy at 298.15 K (vibrations below 60 cm^-1 counted as 60): 476.1 J/(mol K)
Rotational constants (GHz): 0.746, 0.535, 0.385

29
C=C(/C=C\c1ccncc1)c1ccccc1
C -1.2883 -2.9496 1.1513
C -0.9726 -1.8912 0.3843
C -1.9790 -1.3836 -0.5615
C -2.1137 -0.1585 -1.1011
C -1.3353 1.0567 -0.8238
C -0.9559 1.4350 0.4629
C -0.2181 2.5980 0.6376
N 0.1544 3.4040 -0.3606
C -0.2327 3.0497 -1.5890
C -0.9753 1.9104 -1.8668
C 0.3877 -1.3031 0.4493
C 1.0694 -0.9508 -0.7174
C 2.3453 -0.4066 -0.6539
C 2.9592 -0.2019 0.5776
C 2.2919 -0.5558 1.7449
C 1.0164 -1.1039 1.6797
H -0.5694 -3.3841 1.8305
H -2.2714 -3.3974 1.1018
H -2.7148 -2.1206 -0.8627
H -2.9025 -0.0355 -1.8351
H -1.2340 0.8353 1.3176
H 0.0889 2.8997 1.6307
H 0.0658 3.7129 -2.3910
H -1.2568 1.6820 -2.8862
H 0.5913 -1.0969 -1.6765
H 2.8581 -0.1351 -1.5658
H 3.9455 0.2369 0.6264
H 2.7582 -0.3941 2.7067
H 0.4878 -1.3521 2.5905

C=C(C=O)/C=C/C(C)=O, C7H8O2:

Harmonic vibrations (cm^-1): 38, 114, 119, 136, 140, 164, 225, 323, 384, 453, 462, 586, 607, 658, 714, 864, 880, 930, 964, 969, 1009, 1016, 1027, 1047, 1198, 1297, 1339, 1377, 1395, 1405, 1463, 1473, 1483, 1633, 1674, 1754, 1762, 2932, 3042, 3111, 3149, 3153, 3168, 3222, 3245
Zero-point energy: 348 kJ/mol
Entropy at 298.15 K (vibrations below 60 cm^-1 counted as 60): 407.4 J/(mol K)
Rotational constants (GHz): 3.068, 0.887, 0.691

17
C=C(C=O)/C=C/C(C)=O
C 1.8700 0.2024 -2.3825
C 0.8445 0.4856 -1.5588
C -0.0052 1.6359 -1.9533
O -0.9705 2.0431 -1.3505
C 0.6065 -0.3099 -0.3607
C -0.3602 -0.1305 0.5512
C -0.4459 -1.0470 1.7224
C -1.5399 -0.7488 2.7104
O 0.3220 -1.9769 1.8694
H 2.0444 0.7920 -3.2724
H 2.5461 -0.6165 -2.1822
H 0.3205 2.1241 -2.8892
H 1.2910 -1.1358 -0.1956
H -1.0819 0.6671 0.4607
H -1.4168 0.2625 3.0994
H -1.5174 -1.4664 3.5238
H -2.5073 -0.7809 2.2079

C=C(C=O)/C=C\C(C)=O, C7H8O2:

Harmonic vibrations (cm^-1): 20, 47, 125, 148, 187, 198, 278, 304, 397, 458, 517, 621, 630, 697, 752, 769, 813, 918, 985, 994, 1003, 1022, 1032, 1050, 1210, 1278, 1291, 1393, 1397, 1457, 1470, 1481, 1486, 1649, 1666, 1746, 1757, 2941, 3045, 3114, 3145, 3152, 3169, 3170, 3283
Zero-point energy: 348 kJ/mol
Entropy at 298.15 K (vibrations below 60 cm^-1 counted as 60): 404.6 J/(mol K)
Rotational constants (GHz): 3.805, 0.860, 0.724

17
C=C(C=O)/C=C\C(C)=O
C -1.0915 -1.8869 -0.0476
C -1.5240 -0.6332 0.1739
C -2.8567 -0.5118 0.8206
O -3.4252 0.5335 1.0349
C -0.9007 0.6388 -0.1922
C 0.3765 0.9946 -0.4315
C 1.6131 0.1807 -0.3803
C 2.8786 0.9711 -0.1622
O 1.6396 -1.0291 -0.5070
H -1.7107 -2.7132 0.2802
H -0.1575 -2.0969 -0.5392
H -3.3167 -1.4759 1.0996
H -1.6197 1.4500 -0.2031
H 0.5478 2.0485 -0.6168
H 2.8110 1.5338 0.7690
H 3.0052 1.6955 -0.9673
H 3.7308 0.3004 -0.1312